Calculated isomers (isolated molecules, 298.15 K)

C5H5FN2S (±0.4 kcal/mol)

isomer: enthalpy above the lowest of these (kcal/mol)
FCc1ccnc(S)n1: 4.3
CSc1nccc(F)n1: 0.0

C12H17NO (±0.6 kcal/mol)

COc1ccc([C@@H](N)CC2CC2)cc1: 17.8
CC(C)C/C(Cc1ccccc1)=N\O: 16.3
CC(C)/C(CCc1ccccc1)=N/O: 16.2
CC(C)(C)C(=N)COc1ccccc1: 0.0

C6H4ClN3 (±0.5 kcal/mol)

[N-]=[N+]=Nc1ccc(Cl)cc1: 29.6
N#CCc1ccnc(Cl)n1: 0.0

C5H12N2OSi (±0.19 kcal/mol)

CN(/C=C\C(N)=O)C[SiH3]: 4.3
CN(/C=C/C(N)=O)C[SiH3]: 0.0

C14H9F3N4 (±0.3 kcal/mol)

FC(F)(F)c1c[nH]cc1/N=C\c1cnnc2ccccc12: 4.1
FC(F)(F)c1c[nH]cc1/N=C/c1cnnc2ccccc12: 0.0

C12H18N2O (±0.2 kcal/mol)

CCN1CC[C@@H](C=O)C[C@]2(C#N)CC[C@@H]12: 4.3
CCN1CC[C@@H](C=O)C[C@@]2(C#N)CC[C@H]12: 4.0
CCN1CC[C@@H](C=O)C[C@]2(C#N)CC[C@H]12: 2.6
CCN1CC[C@@H](C=O)C[C@@]2(C#N)CC[C@@H]12: 0.0

C14H24ClNO2 (±0.3 kcal/mol)

CC(=O)N[C@@H]1OC[C@@H]2CC[C@H](C(C)C)[C@@H](Cl)C[C@@H]21: 2.6
CC(=O)N[C@@H]1OC[C@@H]2CC[C@@H](C(C)C)[C@@H](Cl)C[C@@H]21: 2.2
CC(=O)N[C@@H]1OC[C@@H]2CC[C@@H](C(C)C)[C@H](Cl)C[C@@H]21: 2.0
CC(=O)N[C@@H]1OC[C@@H]2CC[C@@H](C(C)C)[C@H](Cl)C[C@H]21: 0.0

C8H12F3OP (±0.2 kcal/mol)

C=CO[C@@H](/C=C\C(F)(F)F)P(C)C: 3.5
C=CO[C@@H](/C=C/C(F)(F)F)P(C)C: 0.0